## Tautomeric equilibria (calculated, isolated molecules, 298.15 K, from a machine-learned potential, ±3 kJ/mol)

tautomer A	tautomer B	ΔH (A to B) (kJ/mol)	ΔG (A to B) (kJ/mol)
C=C(O)OCNC(O)=C(C)CS(C)(=O)=O	CC(=O)OCNC(=O)C(C)CS(C)(=O)=O	-184	-190
CC(=O)OCNC(O)=C(C)CS(C)(=O)=O	CC(=O)OCNC(=O)C(C)CS(C)(=O)=O	-88	-87
C=C(O)OCNC(=O)C(C)CS(C)(=O)=O	CC(=O)OCNC(=O)C(C)CS(C)(=O)=O	-123	-127
C=C(O)OCN=C(O)C(C)CS(C)(=O)=O	CC(=O)OCNC(=O)C(C)CS(C)(=O)=O	-169	-173